Calculated forces (eV/Å, ±0.009) and positions (Å), distorted molecules. Atoms in the order of the SMILES, hydrogens last

O=[N+]([O-])c1ccc(/C=C/C=N/S)cc1:

Energy above the relaxed shape: 0.42 eV

atom  Fx (eV/Å)  Fy (eV/Å)  Fz (eV/Å)  x (Å)  y (Å)  z (Å)
O1    -0.02      -0.01      0.02       0.73   -4.29  2.90
N2    0.07       -0.01      -0.03      1.39   -3.72  2.04
O3    -0.04      0.01       0.01       2.49   -4.10  1.64
C4    -0.06      0.02       0.01       0.83   -2.51  1.45
C5    0.05       0.01       -0.03      -0.40  -2.05  1.89
C6    0.00       -0.01      0.00       -0.92  -0.90  1.33
C7    0.03       -0.07      0.03       -0.22  -0.20  0.33
C8    0.03       0.10       -0.11      -0.83  1.01   -0.22
C9    0.03       -0.56      0.45       -0.33  1.77   -1.21
C10   -3.36      -3.74      5.48       -1.02  2.95   -1.68
N11   3.24       5.25       -6.65      -0.55  3.59   -2.56
S12   0.01       -0.59      0.49       -1.40  5.01   -3.11
C13   0.00       0.01       0.01       1.02   -0.69  -0.09
C14   0.00       -0.01      0.01       1.55   -1.84  0.47
H15   -0.02      -0.01      0.01       -0.93  -2.60  2.66
H16   0.02       0.00       0.00       -1.88  -0.53  1.66
H17   0.00       0.00       -0.01      -1.77  1.31   0.23
H18   0.00       0.01       -0.01      0.60   1.54   -1.71
H19   -0.16      -0.16      0.25       -1.97  3.20   -1.21
H20   0.18       -0.25      0.07       -0.52  5.40   -4.04
H21   -0.01      0.00       0.00       1.58   -0.17  -0.85
H22   0.01       0.01       -0.01      2.51   -2.23  0.16

C[S@](=O)CC(=O)/C=C\C1CCC1:

Energy above the relaxed shape: 0.43 eV

atom  Fx (eV/Å)  Fy (eV/Å)  Fz (eV/Å)  x (Å)  y (Å)  z (Å)
C1    -1.18      1.41       0.29       -0.26  2.75   -2.55
S2    1.21       -1.70      -1.82      1.46   2.91   -2.21
O3    -0.80      1.77       1.34       2.11   1.71   -2.93
C4    1.34       -0.94      -0.55      1.41   2.60   -0.44
C5    0.01       -0.96      0.12       0.63   1.37   -0.09
O6    -0.76      0.30       0.29       -0.49  1.48   0.35
C7    0.50       1.16       -0.39      1.25   0.04   -0.35
C8    0.18       -0.89      0.08       0.85   -1.10  0.20
C9    0.04       1.68       1.22       -0.25  -1.33  1.16
C10   0.27       -2.09      -2.01      -1.59  -1.85  0.68
C11   -0.29      1.41       -0.69      -1.69  -2.72  1.96
C12   1.14       -1.86      -0.71      -0.19  -2.52  2.11
H13   0.24       0.10       -0.22      -0.43  2.99   -3.59
H14   0.43       -0.40      -0.32      -0.83  3.48   -1.93
H15   -0.02      -0.92      0.27       -0.64  1.78   -2.36
H16   -0.20      -0.05      0.10       2.47   2.52   -0.19
H17   -0.62      0.99       0.63       1.00   3.47   -0.01
H18   -0.05      -0.17      0.01       2.09   0.08   -1.03
H19   -0.21      0.15       0.06       1.42   -1.99  -0.09
H20   0.27       -0.49      -0.41      -0.46  -0.41  1.75
H21   -0.46      0.97       1.34       -1.40  -2.53  -0.23
H22   -0.39      0.37       -0.03      -2.35  -1.14  0.43
H23   -0.10      -1.17      -0.05      -2.14  -3.67  1.85
H24   -0.29      0.36       0.62       -2.23  -2.18  2.71
H25   -0.44      0.54       0.16       0.37   -3.37  1.64
H26   0.18       0.43       0.65       0.23   -2.44  3.09

CN(C)CC(O)(O)C(F)(F)F:

Energy above the relaxed shape: 3.77 eV

atom  Fx (eV/Å)  Fy (eV/Å)  Fz (eV/Å)  x (Å)  y (Å)  z (Å)
C1    1.73       -2.77      5.64       2.07   0.35   -1.40
N2    -6.26      -2.61      -1.39      0.74   0.34   -0.94
C3    5.67       -2.54      3.75       -0.21  -0.33  -2.12
C4    2.36       1.66       -2.01      0.35   -0.50  0.30
C5    2.38       -2.13      1.61       -0.88  0.16   0.87
O6    -4.71      -0.51      6.47       -1.04  1.45   0.60
O7    -4.54      -2.22      -2.27      -1.94  -0.51  0.50
C8    2.46       8.61       3.83       -0.89  -0.21  2.36
F9    -0.87      -2.13      -0.87      -1.93  0.46   2.95
F10   -0.74      -2.77      -0.24      -0.64  -1.34  2.83
F11   -0.21      -1.38      -1.75      0.13   0.64   3.07
H12   0.25       1.56       -0.60      2.43   -0.75  -1.40
H13   0.45       1.33       -2.49      2.16   0.85   -2.27
H14   0.13       -0.82      -1.97      2.57   0.89   -0.49
H15   -3.58      0.12       1.20       -1.18  -0.37  -1.88
H16   -0.55      1.28       0.48       0.19   -1.39  -2.32
H17   0.60       2.64       -3.82      0.01   0.20   -2.93
H18   -0.57      0.89       -0.45      0.36   -1.61  0.22
H19   0.90       0.15       1.03       1.14   -0.27  0.96
H20   5.30       2.02       -6.00      -0.50  1.68   -0.03
H21   -0.20      -0.37      -0.16      -2.69  0.07   0.72

Cc1ccc([C@H]2CCC=C2CO)cc1:

Energy above the relaxed shape: 0.62 eV

atom  Fx (eV/Å)  Fy (eV/Å)  Fz (eV/Å)  x (Å)  y (Å)  z (Å)
C1    -1.84      -3.34      -0.25      -0.01  1.18   4.33
C2    1.49       3.53       2.40       -0.15  0.64   2.87
C3    -0.55      -0.94      -1.44      0.23   1.51   1.84
C4    0.28       -0.16      1.67       0.08   1.09   0.52
C5    -0.49      -0.19      -1.09      -0.40  -0.19  0.23
C6    -0.24      1.55       0.53       -0.53  -0.67  -1.21
C7    0.01       -0.23      1.67       -1.55  0.16   -2.08
C8    -0.35      -1.42      -1.37      -0.97  0.13   -3.47
C9    0.01       -1.24      3.93       0.48   -0.09  -3.29
C10   -0.05      1.03       -3.06      0.73   -0.53  -1.99
C11   0.65       0.31       1.61       2.05   -0.87  -1.45
O12   -0.34      0.22       0.59       2.02   -2.12  -0.74
C13   0.28       -0.32      0.64       -0.80  -1.01  1.27
C14   -1.73      -2.86      -0.48      -0.60  -0.59  2.60
H15   -0.20      1.14       -0.67      0.15   0.28   5.01
H16   1.49       1.31       0.06       0.81   1.81   4.44
H17   0.32       -0.05      -0.20      -0.93  1.67   4.66
H18   0.10       0.37       0.25       0.63   2.48   2.04
H19   0.23       0.55       -1.00      0.40   1.74   -0.25
H20   -0.29      -0.82      -0.01      -0.82  -1.70  -1.19
H21   0.14       0.27       -0.30      -2.55  -0.27  -1.96
H22   0.00       -0.53      -0.27      -1.57  1.20   -1.68
H23   0.22       0.69       0.52       -1.40  -0.71  -4.09
H24   -0.47      1.08       -0.67      -1.15  1.02   -4.01
H25   0.73       0.19       -0.96      1.23   -0.03  -4.02
H26   -0.41      -0.83      -0.83      2.41   -0.06  -0.73
H27   0.06       0.00       -0.13      2.79   -0.98  -2.23
H28   0.49       -0.01      -0.84      1.51   -1.99  0.09
H29   0.20       0.36       0.23       -1.21  -2.00  1.04
H30   0.26       0.34       -0.52      -0.91  -1.24  3.43

COCC(=O)CCO:

Energy above the relaxed shape: 2.65 eV

atom  Fx (eV/Å)  Fy (eV/Å)  Fz (eV/Å)  x (Å)  y (Å)  z (Å)
C1    4.18       6.07       5.24       1.41   -2.86  -0.15
O2    -0.98      -0.75      -0.38      1.01   -1.41  -0.20
C3    3.42       4.22       8.48       -0.43  -1.27  -0.18
C4    -1.55      -3.64      -0.57      -0.86  0.25   -0.17
O5    1.68       0.13       -0.01      -2.07  0.49   -0.21
C6    -2.44      1.63       5.11       0.20   1.22   -0.03
C7    1.81       1.37       2.96       -0.39  2.60   -0.14
O8    4.22       2.43       -0.93      -1.31  2.88   0.97
H9    -1.81      -2.82      -2.92      0.90   -3.31  -0.87
H10   -0.69      -0.60      -1.55      1.34   -3.11  0.95
H11   -1.62      -1.39      -0.74      2.54   -2.63  -0.23
H12   -3.40      -3.86      -4.91      -0.82  -1.85  -0.82
H13   0.46       0.71       -2.85      -0.77  -1.63  0.97
H14   -1.63      0.59       -0.74      0.84   0.98   0.91
H15   4.12       -0.98      -4.65      0.95   1.15   -0.64
H16   -0.99      -0.66      0.48       0.44   3.36   -0.14
H17   -1.34      0.14       -1.43      -0.81  2.70   -1.09
H18   -3.46      -2.59      -0.58      -1.98  2.31   0.78

C=CCC(=S)OC(F)(F)F:

Energy above the relaxed shape: 0.66 eV

atom  Fx (eV/Å)  Fy (eV/Å)  Fz (eV/Å)  x (Å)  y (Å)  z (Å)
C1    -2.23      7.40       -7.81      1.90   -0.23  2.12
C2    2.15       -1.41      2.03       0.69   0.05   1.48
C3    0.38       -0.06      0.21       0.44   1.08   0.41
C4    0.00       -0.08      -0.04      0.01   0.43   -0.88
S5    0.00       0.01       0.02       0.86   0.37   -2.24
O6    0.01       0.02       0.01       -1.23  -0.11  -0.66
C7    -0.01      -0.03      -0.01      -1.88  -0.84  -1.62
F8    0.00       0.01       0.01       -3.02  -1.22  -1.08
F9    0.00       0.01       0.00       -2.14  -0.13  -2.71
F10   0.01       0.00       -0.01      -1.20  -1.92  -1.97
H11   0.79       -4.58      4.65       2.03   -0.89  2.79
H12   -0.91      -1.35      1.03       2.74   0.44   1.73
H13   -0.20      0.05       -0.11      -0.16  -0.54  1.78
H14   0.02       0.02       -0.02      1.34   1.66   0.22
H15   0.01       -0.02      0.04       -0.36  1.76   0.72